Vibrations, computed (isolated molecules, harmonic)

COCN(C)/C=C/CC(=O)O, C7H13NO3:

Vibrational wavenumbers, cm⁻¹: 22, 36, 64, 94, 99, 149, 192, 215, 236, 270, 298, 313, 385, 427, 480, 522, 544, 638, 656, 660, 793, 864, 902, 934, 956, 965, 1064, 1101, 1122, 1139, 1150, 1155, 1186, 1213, 1222, 1277, 1299, 1310, 1334, 1378, 1416, 1420, 1428, 1460, 1466, 1480, 1491, 1500, 1504, 1519, 1527, 1721, 1820, 3000, 3008, 3017, 3028, 3074, 3084, 3088, 3111, 3137, 3145, 3153, 3202, 3773
Zero-point energy: 127.6 kcal/mol
Entropy at 298.15 K (vibrations below 60 cm^-1 counted as 60): 468.8 J/(mol K)
Rotational constants (GHz): 2.048, 0.465, 0.433

COCN(C)/C=C/CC(C)=O, C8H15NO2:

Vibrational wavenumbers, cm⁻¹: 32, 43, 54, 82, 87, 121, 152, 184, 216, 237, 277, 296, 334, 383, 404, 465, 488, 538, 589, 658, 788, 826, 862, 917, 937, 967, 988, 1040, 1065, 1102, 1108, 1140, 1151, 1171, 1186, 1222, 1258, 1280, 1304, 1311, 1329, 1390, 1393, 1420, 1423, 1465, 1470, 1478, 1480, 1487, 1490, 1500, 1503, 1519, 1526, 1707, 1772, 3000, 3007, 3019, 3040, 3044, 3072, 3084, 3105, 3114, 3115, 3139, 3145, 3150, 3163, 3186
Zero-point energy: 141.5 kcal/mol
Entropy at 298.15 K (vibrations below 60 cm^-1 counted as 60): 484.4 J/(mol K)
Rotational constants (GHz): 2.392, 0.429, 0.417

COCN(C)/C=C/CCO, C7H15NO2:

Vibrational wavenumbers, cm⁻¹: 28, 54, 86, 103, 133, 153, 214, 228, 244, 278, 335, 339, 362, 434, 454, 484, 558, 622, 807, 871, 898, 927, 966, 976, 1012, 1080, 1096, 1113, 1129, 1132, 1157, 1187, 1207, 1222, 1231, 1262, 1287, 1329, 1352, 1377, 1398, 1406, 1422, 1432, 1461, 1482, 1483, 1494, 1502, 1515, 1520, 1521, 1527, 1716, 2992, 2998, 2999, 3010, 3032, 3041, 3050, 3084, 3092, 3099, 3134, 3147, 3158, 3172, 3777
Zero-point energy: 139.2 kcal/mol
Entropy at 298.15 K (vibrations below 60 cm^-1 counted as 60): 455.1 J/(mol K)
Rotational constants (GHz): 1.880, 0.682, 0.554